Calculated positions (Å), relaxed molecules. Atoms in the order of the SMILES, hydrogens last

# CC(C)/C=C/C=C/C=C/S

atom x y z
C1 -2.818 -2.301 -0.046
C2 -1.591 -1.974 0.804
C3 -0.936 -3.259 1.309
C4 -0.610 -1.160 0.019
C5 -0.205 0.078 0.337
C6 0.746 0.840 -0.444
C7 1.156 2.083 -0.123
C8 2.105 2.840 -0.905
C9 2.504 4.078 -0.570
S10 3.639 5.089 -1.431
H11 -3.309 -1.395 -0.393
H12 -2.527 -2.884 -0.922
H13 -3.537 -2.890 0.524
H14 -1.910 -1.382 1.666
H15 -0.078 -3.041 1.943
H16 -1.647 -3.856 1.881
H17 -0.590 -3.864 0.468
H18 -0.209 -1.629 -0.878
H19 -0.602 0.551 1.230
H20 1.143 0.366 -1.337
H21 0.761 2.556 0.770
H22 2.503 2.369 -1.798
H23 2.116 4.559 0.319
H24 3.894 4.228 -2.423

Bonds of each atom but hydrogen, with their lengths:
C1: C2 1.528, H11 1.087, H12 1.092, H13 1.090
C2: C1 1.528, C3 1.528, C4 1.497, H14 1.093
C3: C2 1.528, H15 1.089, H16 1.090, H17 1.092
C4: C2 1.497, C5 1.341, H18 1.089
C5: C4 1.341, C6 1.447, H19 1.086
C6: C5 1.447, C7 1.348, H20 1.086
C7: C6 1.348, C8 1.444, H21 1.085
C8: C7 1.444, C9 1.343, H22 1.085
C9: C8 1.343, S10 1.747, H23 1.083
S10: C9 1.747, H24 1.338

Double bonds: C4=C5, C6=C7, C8=C9

# COCc1ccc(-c2ccc([N+](=O)[O-])cc2)cc1

atom x y z
C1 0.562 4.063 -2.824
O2 0.744 3.007 -3.744
C3 -0.279 2.042 -3.655
C4 -0.227 1.229 -2.384
C5 -1.393 0.860 -1.721
C6 -1.341 0.076 -0.574
C7 -0.116 -0.343 -0.056
C8 -0.054 -1.161 1.173
C9 0.949 -0.942 2.123
C10 1.016 -1.704 3.280
C11 0.067 -2.693 3.477
N12 0.134 -3.507 4.695
O13 -0.683 -4.409 4.820
O14 1.001 -3.236 5.511
C15 -0.942 -2.941 2.559
C16 -0.995 -2.167 1.409
C17 1.054 0.037 -0.719
C18 1.000 0.808 -1.871
H19 0.590 3.708 -1.791
H20 1.373 4.768 -2.983
H21 -0.394 4.567 -2.997
H22 -0.143 1.390 -4.517
H23 -1.262 2.519 -3.743
H24 -2.351 1.196 -2.097
H25 -2.257 -0.183 -0.061
H26 1.668 -0.151 1.966
H27 1.778 -1.538 4.025
H28 -1.655 -3.728 2.748
H29 -1.763 -2.364 0.674
H30 2.013 -0.296 -0.345
H31 1.910 1.093 -2.380

Bonds of each atom but hydrogen, with their lengths:
C1: O2 1.412, H19 1.093, H20 1.086, H21 1.094
O2: C1 1.412, C3 1.409
C3: O2 1.409, C4 1.510, H22 1.089, H23 1.096
C4: C3 1.510, C5 1.391, C18 1.395
C5: C4 1.391, C6 1.390, H24 1.083
C6: C5 1.390, C7 1.394, H25 1.081
C7: C6 1.394, C8 1.478, C17 1.397
C8: C7 1.478, C9 1.399, C16 1.398
C9: C8 1.399, C10 1.387, H26 1.080
C10: C9 1.387, C11 1.385, H27 1.079
C11: C10 1.385, N12 1.466, C15 1.386
N12: C11 1.466, O13 1.223, O14 1.221
O13: N12 1.223
O14: N12 1.221
C15: C11 1.386, C16 1.387, H28 1.079
C16: C8 1.398, C15 1.387, H29 1.081
C17: C7 1.397, C18 1.387, H30 1.082
C18: C4 1.395, C17 1.387, H31 1.081

Double bond: N12=O13
Aromatic bonds: C4:C5, C4:C18, C5:C6, C6:C7, C7:C17, C8:C9, C8:C16, C9:C10, C10:C11, C11:C15, C15:C16, C17:C18

# ClC[C@@H]1C=C[C@@H](c2ccc(Cl)cc2)C=C1

atom x y z
Cl1 4.409 2.777 0.394
C2 3.549 1.680 -0.725
C3 2.048 1.645 -0.443
C4 1.760 1.058 0.905
C5 1.047 -0.052 1.092
C6 0.401 -0.839 -0.013
C7 -1.092 -0.976 0.227
C8 -1.690 -2.224 0.363
C9 -3.060 -2.345 0.582
C10 -3.831 -1.196 0.662
Cl11 -5.536 -1.331 0.936
C12 -3.258 0.063 0.528
C13 -1.892 0.164 0.312
C14 0.661 -0.226 -1.359
C15 1.375 0.883 -1.548
H16 3.750 2.044 -1.729
H17 3.985 0.692 -0.601
H18 1.701 2.684 -0.465
H19 2.183 1.572 1.758
H20 0.890 -0.423 2.099
H21 0.815 -1.853 -0.007
H22 -1.084 -3.119 0.301
H23 -3.522 -3.314 0.689
H24 -3.878 0.945 0.595
H25 -1.436 1.140 0.209
H26 0.205 -0.720 -2.209
H27 1.499 1.271 -2.553

Bonds of each atom but hydrogen, with their lengths:
Cl1: C2 1.788
C2: Cl1 1.788, C3 1.528, H16 1.087, H17 1.087
C3: C2 1.528, C4 1.498, C15 1.502, H18 1.096
C4: C3 1.498, C5 1.332, H19 1.082
C5: C4 1.332, C6 1.503, H20 1.085
C6: C5 1.503, C7 1.518, C14 1.502, H21 1.095
C7: C6 1.518, C8 1.391, C13 1.395
C8: C7 1.391, C9 1.393, H22 1.083
C9: C8 1.393, C10 1.386, H23 1.079
C10: C9 1.386, Cl11 1.732, C12 1.390
Cl11: C10 1.732
C12: C10 1.390, C13 1.387, H24 1.080
C13: C7 1.395, C12 1.387, H25 1.082
C14: C6 1.502, C15 1.332, H26 1.084
C15: C3 1.502, C14 1.332, H27 1.084

Double bonds: C4=C5, C14=C15
Aromatic bonds: C7:C8, C7:C13, C8:C9, C9:C10, C10:C12, C12:C13

# C=C[C@H](OC(=O)C[C@@H]1CO1)c1ccc(OC)cc1

atom x y z
C1 -0.974 1.715 -3.486
C2 -0.937 0.468 -3.025
C3 -1.224 0.045 -1.619
O4 -1.545 1.229 -0.855
C5 -2.258 1.025 0.269
O6 -2.720 -0.038 0.592
C7 -2.364 2.300 1.063
C8 -0.994 2.821 1.414
C9 -0.314 2.359 2.620
O10 -0.928 3.654 2.567
C11 -0.062 -0.669 -0.976
C12 1.216 -0.102 -0.996
C13 2.277 -0.729 -0.369
C14 2.078 -1.947 0.287
O15 3.180 -2.486 0.871
C16 3.013 -3.721 1.540
C17 0.814 -2.525 0.312
C18 -0.248 -1.874 -0.316
H19 -1.231 2.544 -2.843
H20 -0.753 1.924 -4.522
H21 -0.674 -0.350 -3.685
H22 -2.094 -0.613 -1.600
H23 -2.926 2.093 1.970
H24 -2.902 3.043 0.472
H25 -0.389 3.160 0.583
H26 0.767 2.368 2.661
H27 -0.814 1.647 3.264
H28 1.376 0.837 -1.510
H29 3.268 -0.301 -0.376
H30 2.303 -3.630 2.363
H31 2.673 -4.497 0.852
H32 3.990 -3.984 1.929
H33 0.635 -3.460 0.819
H34 -1.239 -2.305 -0.269

Bonds of each atom but hydrogen, with their lengths:
C1: C2 1.330, H19 1.080, H20 1.080
C2: C1 1.330, C3 1.496, H21 1.083
C3: C2 1.496, O4 1.445, C11 1.508, H22 1.091
O4: C3 1.445, C5 1.347
C5: O4 1.347, O6 1.203, C7 1.506
O6: C5 1.203
C7: C5 1.506, C8 1.507, H23 1.087, H24 1.091
C8: C7 1.507, C9 1.460, O10 1.424, H25 1.082
C9: C8 1.460, O10 1.434, H26 1.082, H27 1.082
O10: C8 1.424, C9 1.434
C11: C3 1.508, C12 1.398, C18 1.386
C12: C11 1.398, C13 1.383, H28 1.082
C13: C12 1.383, C14 1.398, H29 1.079
C14: C13 1.398, O15 1.359, C17 1.390
O15: C14 1.359, C16 1.414
C16: O15 1.414, H30 1.091, H31 1.091, H32 1.084
C17: C14 1.390, C18 1.395, H33 1.079
C18: C11 1.386, C17 1.395, H34 1.082

Double bonds: C1=C2, C5=O6
Aromatic bonds: C11:C12, C11:C18, C12:C13, C13:C14, C14:C17, C17:C18

# O=C(CCO)Cc1ccco1

atom x y z
O1 -0.295 -1.848 1.817
C2 -0.375 -0.993 0.960
C3 -0.273 0.476 1.283
C4 -0.084 0.728 2.767
O5 -1.181 0.265 3.530
C6 -0.639 -1.384 -0.487
C7 0.035 -0.519 -1.484
C8 -0.405 0.374 -2.405
C9 0.763 0.932 -3.019
C10 1.821 0.336 -2.420
O11 1.399 -0.552 -1.479
H12 -1.180 0.967 0.920
H13 0.554 0.899 0.707
H14 -0.008 1.798 2.951
H15 0.846 0.261 3.101
H16 -1.160 -0.694 3.464
H17 -1.717 -1.311 -0.644
H18 -0.357 -2.431 -0.601
H19 -1.433 0.605 -2.619
H20 0.806 1.672 -3.799
H21 2.884 0.420 -2.543

Bonds of each atom but hydrogen, with their lengths:
O1: C2 1.213
C2: O1 1.213, C3 1.508, C6 1.522
C3: C2 1.508, C4 1.517, H12 1.093, H13 1.093
C4: C3 1.517, O5 1.414, H14 1.088, H15 1.093
O5: C4 1.414, H16 0.961
C6: C2 1.522, C7 1.482, H17 1.092, H18 1.090
C7: C6 1.482, C8 1.356, O11 1.364
C8: C7 1.356, C9 1.433, H19 1.075
C9: C8 1.433, C10 1.354, H20 1.076
C10: C9 1.354, O11 1.361, H21 1.073
O11: C7 1.364, C10 1.361

Double bond: O1=C2
Aromatic bonds: C7:C8, C7:O11, C8:C9, C9:C10, C10:O11

# C=C[C@H](C#N)S/C=C/S

atom x y z
C1 0.219 1.894 -0.984
C2 -0.025 0.746 -1.611
C3 -1.129 -0.204 -1.257
C4 -2.074 0.354 -0.293
N5 -2.779 0.798 0.510
S6 -0.459 -1.792 -0.611
C7 0.165 -1.249 0.932
C8 1.481 -1.255 1.178
S9 2.259 -0.860 2.688
H10 1.053 2.514 -1.277
H11 -0.407 2.242 -0.174
H12 0.614 0.402 -2.413
H13 -1.681 -0.503 -2.150
H14 -0.558 -0.962 1.686
H15 2.180 -1.535 0.401
H16 1.140 -0.593 3.372

Bonds of each atom but hydrogen, with their lengths:
C1: C2 1.331, H10 1.080, H11 1.081
C2: C1 1.331, C3 1.499, H12 1.082
C3: C2 1.499, C4 1.461, S6 1.841, H13 1.092
C4: C3 1.461, N5 1.157
N5: C4 1.157
S6: C3 1.841, C7 1.751
C7: S6 1.751, C8 1.339, H14 1.083
C8: C7 1.339, S9 1.744, H15 1.082
S9: C8 1.744, H16 1.338

Double bonds: C1=C2, C7=C8
Triple bond: C4#N5